## Torsional energies of C/C(=C/Cl)CC#N (computed, isolated molecules, the rest relaxed at each angle, atoms numbered as in the SMILES, hydrogens last, ±0.004 eV)

| C1-C2-C5-C6 angle (degrees) | relative energy (eV) |
| --- | --- |
| -150 | 0.165 |
| -120 | 0.083 |
| -90 | 0.032 |
| -60 | 0.000 |
| -30 | 0.015 |
| 0 | 0.029 |
| 30 | 0.015 |
| 60 | 0.000 |
| 90 | 0.032 |
| 120 | 0.083 |
| 150 | 0.165 |
| 180 | 0.204 |